Reaction enthalpies from bond strengths (computed, gas phase, 298.15 K, bond dissociation enthalpies in kcal/mol, ±0.5 kcal/mol):

C=CCC(F)=NO + C (methane) -> CO (methanol) + C=CCC(=N)F: ΔH -23.7 kcal/mol
  broken: O-N in C=CCC(F)=NO 64.5, C-H in C (methane) 104.7
  formed: O-C in CO (methanol) 91.8, N-H in C=CCC(=N)F 101.1